**Calculated bond lengths and angles (isolated molecules, atoms numbered as in the SMILES, hydrogens last)**

S[C@@H]1CCC[C@H]1Cc1ccccc1

bond	length (Å)
S1-C2	1.809
C2-C3	1.529
C3-C4	1.545
C4-C5	1.544
C5-C6	1.530
C6-C7	1.531
C7-C8	1.505
C8:C9	1.396
C9:C10	1.391
C10:C11	1.390
C11:C12	1.391
C12:C13	1.391
C6-C2	1.529
C13:C8	1.396
S1-H14	1.339
C2-H15	1.094
C3-H16	1.091
C3-H17	1.088
C4-H18	1.088
C4-H19	1.089
C5-H20	1.090
C5-H21	1.091
C6-H22	1.097
C7-H23	1.092
C7-H24	1.091
C9-H25	1.083
C10-H26	1.081
C11-H27	1.081
C12-H28	1.081
C13-H29	1.083

angle	value (degrees)
S1-C2-C3	114.9
S1-C2-C6	116.2
C3-C2-C6	103.4
C2-C3-C4	104.8
C3-C4-C5	105.7
C4-C5-C6	105.2
C5-C6-C7	115.9
C5-C6-C2	101.5
C7-C6-C2	116.1
C6-C7-C8	114.6
C7-C8-C9	120.5
C7-C8-C13	121.2
C9-C8-C13	118.3
C8-C9-C10	120.9

CC(C)c1ccncc1N(C)C

bond	length (Å)
C1-C2	1.528
C2-C3	1.529
C2-C4	1.511
C4:C5	1.391
C5:C6	1.388
C6:N7	1.333
N7:C8	1.335
C8:C9	1.398
C9-N10	1.420
N10-C11	1.452
N10-C12	1.458
C9:C4	1.404
C1-H13	1.090
C1-H14	1.090
C1-H15	1.090
C2-H16	1.089
C3-H17	1.090
C3-H18	1.089
C3-H19	1.090
C5-H20	1.082
C6-H21	1.082
C8-H22	1.082
C11-H23	1.089
C11-H24	1.088
C11-H25	1.098
C12-H26	1.098
C12-H27	1.090
C12-H28	1.087

angle	value (degrees)
C1-C2-C3	110.7
C1-C2-C4	111.6
C3-C2-C4	110.3
C2-C4-C5	120.4
C2-C4-C9	122.6
C5-C4-C9	116.9
C4-C5-C6	120.4
C5-C6-N7	123.2
C6-N7-C8	116.7
N7-C8-C9	124.7
C8-C9-N10	121.9
C8-C9-C4	118.1
N10-C9-C4	120.0
C9-N10-C11	115.6

O=[N+]([O-])CSC[N+](=O)[O-]

bond	length (Å)
O1=N2	1.217
N2-O3	1.223
N2-C4	1.498
C4-S5	1.790
S5-C6	1.790
C6-N7	1.498
N7=O8	1.223
N7-O9	1.217
C4-H10	1.086
C4-H11	1.084
C6-H12	1.084
C6-H13	1.086

angle	value (degrees)
O1-N2-O3	125.8
O1-N2-C4	117.6
O3-N2-C4	116.6
N2-C4-S5	111.8
C4-S5-C6	101.4
S5-C6-N7	111.7
C6-N7-O8	116.6
C6-N7-O9	117.6
O8-N7-O9	125.8